Computed bonds broken and formed (isolated molecules, 298.15 K, bond dissociation enthalpies in kJ/mol, from a machine-learned potential, ±1.8 kJ/mol)

O=CC=[O+][O-] + ammonia (N) -> NC(=O)C=[O+][O-] + hydrogen ([H][H]): ΔH -38.7 kJ/mol
  broken: C-H in O=CC=[O+][O-] 303.7, N-H in ammonia (N) 448.6
  formed: C-N in NC(=O)C=[O+][O-] 355.6, H-H in hydrogen ([H][H]) 435.4

[O-][O+]=CC1CO1 + chlorine (ClCl) -> hydrogen chloride (Cl) + [O-][O+]=CC1(Cl)CO1: ΔH -106.9 kJ/mol
  broken: H-C in [O-][O+]=CC1CO1 313.1, Cl-Cl in chlorine (ClCl) 242.0
  formed: H-Cl in hydrogen chloride (Cl) 431.1, C-Cl in [O-][O+]=CC1(Cl)CO1 230.9

[O-][O+]=CCO + ammonia (N) -> NCC=[O+][O-] + water (O): ΔH -11.0 kJ/mol
  broken: C-O in [O-][O+]=CCO 251.8, N-H in ammonia (N) 448.6
  formed: C-N in NCC=[O+][O-] 215.0, O-H in water (O) 496.4